Calculated reaction enthalpies from bond strengths (isolated molecules, 298.15 K, bond dissociation enthalpies in kcal/mol, ±0.7 kcal/mol)

NC(=O)CNC(=O)c1cccc(C(N)=O)c1 + chloromethane (CCl) -> CNC(=O)c1cccc(C(N)=O)c1 + NC(=O)CCl: ΔH 2.6 kcal/mol
  broken: N-C in NC(=O)CNC(=O)c1cccc(C(N)=O)c1 93.0, C-Cl in chloromethane (CCl) 83.6
  formed: N-C in CNC(=O)c1cccc(C(N)=O)c1 93.8, C-Cl in NC(=O)CCl 80.2